Electron affinities of radicals (computed, gas phase, 298.15 K, machine-learned potential, ±1.9 kJ/mol)

radical: anion; electron affinity (kJ/mol)
- O=[N+]([O-])C1CC[N]C1: O=[N+]([O-])C1CC[N-]C1; 137